**Tautomers (computed, isolated molecules, 298.15 K, ±0.4 kcal/mol)**

tautomer A: tautomer B, ΔH (A to B) (kcal/mol), ΔG (A to B) (kcal/mol)
C=CCOC(=O)C(C)O: C=CCOC(O)C(C)=O, 13.4, 13.5
C=CCOC(=O)C(C)O: C=CCOC(O)C(=C)O, 26.0, 25.9
C=CCOC(=O)C(C)O: C=CCOC(O)=C(C)O, 26.2, 26.1